**Calculated enthalpies of isomers of C8H15N3 (gas phase, 298.15 K, ±0.2 kcal/mol)**

isomer: ΔH relative to the lowest isomer listed (kcal/mol)
N#C[C@@H]1C[C@H](N)CCCCN1: 0.0
N#C[C@@H]1C[C@@H](N)CCCCN1: 0.7